# Tautomeric equilibria, computed (isolated molecules, 298.15 K, ±0.5 kcal/mol)

| tautomer A | tautomer B | ΔH (A to B) (kcal/mol) | ΔG (A to B) (kcal/mol) |
| --- | --- | --- | --- |
| COCN(C)C(O)=CC(=O)OC | COCN(C)C(=O)CC(=O)OC | -3.9 | -4.8 |
| COCN(C)C(=O)C=C(O)OC | COCN(C)C(=O)CC(=O)OC | -8.2 | -8.7 |